**Enthalpies of isomers of C5H5F3N4O3 (computed, isolated molecules, 298.15 K, from a machine-learned potential, ±3 kJ/mol)**

isomer: enthalpy above the lowest of these (kJ/mol)
O=C(OCCO)n1nnnc1C(F)(F)F: 0.0
COc1nc(OC(F)(F)F)n(/C=N\O)n1: 75.8